Molecules relaxed and distorted, computed positions (Å). Atoms in the order of the SMILES, hydrogens last

# CC(=O)Nc1cccc(S(C)(=O)=O)c1

8.198 eV higher:
atom x y z
C1 -0.719 2.490 -3.609
C2 0.062 2.339 -2.307
O3 0.573 3.150 -1.855
N4 -0.036 1.077 -1.808
C5 0.342 0.654 -0.502
C6 1.174 1.371 0.301
C7 1.481 0.832 1.479
C8 1.148 -0.344 1.802
C9 0.410 -1.199 1.183
S10 0.034 -2.936 1.503
C11 -1.415 -2.438 2.461
O12 0.996 -3.365 2.228
O13 -0.556 -3.370 0.348
C14 0.002 -0.547 -0.217
H15 -0.635 1.633 -4.259
H16 -0.374 3.269 -3.990
H17 -1.785 2.996 -3.481
H18 -0.688 0.477 -2.201
H19 1.353 2.457 0.143
H20 2.197 1.409 2.172
H21 1.715 -0.853 2.763
H22 -1.665 -3.588 2.983
H23 -1.030 -1.919 3.445
H24 -2.163 -2.070 2.074
H25 -0.660 -1.233 -0.883

Relaxed:
atom x y z
C1 -0.702 2.508 -3.631
C2 -0.005 2.359 -2.301
O3 0.582 3.276 -1.765
N4 -0.127 1.106 -1.749
C5 0.343 0.649 -0.509
C6 1.129 1.419 0.351
C7 1.573 0.872 1.552
C8 1.249 -0.426 1.919
C9 0.453 -1.172 1.055
S10 -0.016 -2.814 1.500
C11 -1.388 -2.559 2.585
O12 1.044 -3.391 2.272
O13 -0.506 -3.469 0.322
C14 0.000 -0.655 -0.148
H15 -0.683 1.591 -4.217
H16 -0.220 3.307 -4.184
H17 -1.741 2.788 -3.456
H18 -0.640 0.432 -2.288
H19 1.391 2.425 0.072
H20 2.192 1.474 2.201
H21 1.615 -0.865 2.836
H22 -1.722 -3.550 2.886
H23 -1.052 -1.991 3.449
H24 -2.173 -2.035 2.048
H25 -0.598 -1.279 -0.799

# CN(C)CC(=O)N(C)C[S@@](C)=O

Relaxed:
atom x y z
C1 0.515 2.237 -2.478
N2 0.891 1.173 -1.563
C3 2.331 1.178 -1.351
C4 0.185 1.334 -0.300
C5 0.393 0.137 0.613
O6 1.106 0.218 1.605
N7 -0.246 -1.017 0.269
C8 -1.153 -1.127 -0.870
C9 -0.042 -2.170 1.097
S10 -1.411 -2.536 2.250
C11 -1.417 -0.963 3.104
O12 -2.655 -2.576 1.437
H13 1.039 2.102 -3.422
H14 -0.556 2.201 -2.666
H15 0.767 3.234 -2.083
H16 2.834 1.006 -2.301
H17 2.681 2.135 -0.935
H18 2.613 0.387 -0.659
H19 -0.877 1.462 -0.511
H20 0.533 2.212 0.260
H21 -1.211 -2.173 -1.157
H22 -2.159 -0.805 -0.611
H23 -0.757 -0.553 -1.704
H24 0.032 -3.066 0.480
H25 0.858 -2.039 1.695
H26 -0.449 -0.790 3.569
H27 -2.206 -1.023 3.849
H28 -1.642 -0.180 2.383

1.045 eV higher:
atom x y z
C1 0.516 2.249 -2.475
N2 0.929 1.154 -1.536
C3 2.327 1.182 -1.307
C4 0.215 1.350 -0.190
C5 0.363 0.136 0.635
O6 1.074 0.197 1.631
N7 -0.255 -0.976 0.287
C8 -1.091 -1.084 -0.859
C9 -0.024 -2.209 1.096
S10 -1.458 -2.522 2.228
C11 -1.467 -0.894 3.101
O12 -2.700 -2.546 1.447
H13 0.996 2.122 -3.480
H14 -0.566 2.179 -2.646
H15 0.777 3.247 -2.125
H16 2.812 0.918 -2.275
H17 2.629 2.109 -0.921
H18 2.655 0.379 -0.711
H19 -0.844 1.463 -0.495
H20 0.502 2.225 0.311
H21 -1.176 -2.215 -1.079
H22 -2.203 -0.833 -0.655
H23 -0.769 -0.516 -1.686
H24 0.093 -3.057 0.465
H25 0.824 -2.016 1.659
H26 -0.468 -0.833 3.612
H27 -2.191 -1.020 3.859
H28 -1.584 -0.175 2.333

# C=C(C)C[C@@H](Cl)COC

1.299 eV higher:
atom x y z
C1 3.236 0.083 0.380
C2 2.049 0.011 -0.336
C3 2.123 -0.450 -1.794
C4 0.821 0.284 0.267
C5 -0.387 -0.842 0.191
Cl6 0.211 -2.356 1.096
C7 -1.690 -0.388 0.736
O8 -2.137 0.745 -0.055
C9 -3.431 1.124 0.402
H10 3.184 0.253 1.391
H11 4.137 -0.200 -0.047
H12 1.486 0.248 -2.446
H13 3.062 -0.624 -2.145
H14 1.520 -1.398 -2.018
H15 0.917 0.587 1.296
H16 0.288 1.154 -0.232
H17 -0.487 -1.039 -0.798
H18 -2.369 -1.215 0.712
H19 -1.525 -0.110 1.818
H20 -3.402 1.550 1.360
H21 -3.680 1.879 -0.320
H22 -4.156 0.309 0.338

Relaxed:
atom x y z
C1 3.195 0.026 0.369
C2 2.068 -0.039 -0.342
C3 2.061 -0.452 -1.784
C4 0.743 0.313 0.272
C5 -0.312 -0.775 0.164
Cl6 0.213 -2.248 1.040
C7 -1.643 -0.350 0.751
O8 -2.131 0.712 -0.034
C9 -3.398 1.146 0.408
H10 3.183 0.309 1.412
H11 4.154 -0.203 -0.077
H12 1.540 0.284 -2.399
H13 3.075 -0.564 -2.162
H14 1.546 -1.406 -1.915
H15 0.877 0.569 1.324
H16 0.326 1.189 -0.233
H17 -0.459 -1.078 -0.870
H18 -2.341 -1.194 0.735
H19 -1.507 -0.038 1.793
H20 -3.349 1.524 1.433
H21 -3.714 1.944 -0.255
H22 -4.127 0.331 0.368